# Electron affinities of radicals, computed (isolated molecules, 298.15 K, machine-learned potential, ±0.03 eV)

radical                                  anion                                     electron affinity (eV)
Cc1cc(C=N[O])c2c(c1)CCCC2                Cc1cc(C=N[O-])c2c(c1)CCCC2                1.840
Cc1cc(C=NC2=C[N]C(COC=O)=C2C=NO)n[nH]1   Cc1cc(C=Nc2c[n-]c(COC=O)c2C=NO)n[nH]1     2.978
Cc1cc(C=Nc2c[nH]c(COC=O)c2C=N[O])n[nH]1  Cc1cc(C=Nc2c[nH]c(COC=O)c2C=N[O-])n[nH]1  1.811
CC1=CC(C=Nc2c[nH]c(COC=O)c2C=NO)=N[N]1   Cc1cc(C=Nc2c[nH]c(COC=O)c2C=NO)n[n-]1     3.091
Cc1cc(CCO)c(CC[O])c(Cl)c1Oc1nnc[nH]1     Cc1cc(CCO)c(CC[O-])c(Cl)c1Oc1nnc[nH]1     2.659
Cc1cc(CCO)c(CCO)c(Cl)c1OC1=NN=C[N]1      Cc1cc(CCO)c(CCO)c(Cl)c1Oc1nnc[n-]1        3.438